**Computed electron affinities of radicals (isolated molecules, 298.15 K, from a machine-learned potential, ±0.016 eV)**

{"radical": "C=N[NH]", "anion": "C=N[NH-]", "electron_affinity_ev": 1.292}